## Conformers, computed (gas phase, atoms numbered as in the SMILES, hydrogens last, from a machine-learned potential, ±0.1 kcal/mol)

### FC(F)[C@H]1C[C@H](CS[C@H]2CCCc3ccncc32)CN1

conformer: shape, ΔE (kcal/mol)
- 1: F1-C2-C4-C5 63°; C5-C6-C7-S8 58°; C6-C7-S8-C9 62°; C7-S8-C9-C10 66°, 0.00
- 2: F1-C2-C4-C5 64°; C5-C6-C7-S8 63°; C6-C7-S8-C9 172°; C7-S8-C9-C10 69°, 0.29
- 3: F1-C2-C4-C5 -178°; C5-C6-C7-S8 -63°; C6-C7-S8-C9 155°; C7-S8-C9-C10 67°, 0.45
- 4: F1-C2-C4-C5 -46°; C5-C6-C7-S8 178°; C6-C7-S8-C9 -58°; C7-S8-C9-C10 -50°, 0.46
- 5: F1-C2-C4-C5 -176°; C5-C6-C7-S8 64°; C6-C7-S8-C9 73°; C7-S8-C9-C10 75°, 0.50

### FC(F)[C@H]1C[C@@H](CS[C@H]2CCCc3ccncc32)CN1

- 1: F1-C2-C4-C5 63°; C5-C6-C7-S8 -178°; C6-C7-S8-C9 76°; C7-S8-C9-C10 76°, 0.00
- 2: F1-C2-C4-C5 59°; C5-C6-C7-S8 -179°; C6-C7-S8-C9 79°; C7-S8-C9-C10 78°, 1.39
- 3: F1-C2-C4-C5 63°; C5-C6-C7-S8 -64°; C6-C7-S8-C9 -174°; C7-S8-C9-C10 175°, 1.49
- 4: F1-C2-C4-C5 178°; C5-C6-C7-S8 178°; C6-C7-S8-C9 102°; C7-S8-C9-C10 -71°, 2.04
- 5: F1-C2-C4-C5 -178°; C5-C6-C7-S8 -67°; C6-C7-S8-C9 98°; C7-S8-C9-C10 75°, 2.13

### Cc1cscc1C=O

- 1: C5-C6-C7-O8 180°, 0.00
- 2: C5-C6-C7-O8 1°, 1.39

### C=CC/C=C\COS(C)(=O)=O

- 1: C1-C2-C3-C4 -117°; C2-C3-C4-C5 126°; C4-C5-C6-O7 -115°; C5-C6-O7-S8 88°; C6-O7-S8-C9 -91°, 0.00
- 2: C1-C2-C3-C4 12°; C2-C3-C4-C5 -106°; C4-C5-C6-O7 68°; C5-C6-O7-S8 -154°; C6-O7-S8-C9 170°, 1.85
- 3: C1-C2-C3-C4 11°; C2-C3-C4-C5 -105°; C4-C5-C6-O7 -114°; C5-C6-O7-S8 -180°; C6-O7-S8-C9 -180°, 2.20
- 4: C1-C2-C3-C4 115°; C2-C3-C4-C5 110°; C4-C5-C6-O7 117°; C5-C6-O7-S8 179°; C6-O7-S8-C9 -179°, 2.38

### CO[C@H]1C[C@](C=O)(NN)C[C@H](C#Cc2cnc(O)[nH]2)[C@@H]1Br

- 1: C1-O2-C3-C4 76°; C4-C5-C6-O7 -70°; C4-C5-N8-N9 169°; C5-N8-N9-H30 -91°; N16-C17-O18-H36 0°; O2 on C3 axial; C6 on C5 axial; N8 on C5 equatorial; C12 on C11 equatorial; Br21 on C20 axial, 0.00
- 2: C1-O2-C3-C4 165°; C4-C5-C6-O7 137°; C4-C5-N8-N9 -173°; C5-N8-N9-H30 33°; N16-C17-O18-H36 0°; O2 on C3 axial; C6 on C5 axial; N8 on C5 equatorial; C12 on C11 equatorial; Br21 on C20 axial, 1.02
- 3: C1-O2-C3-C4 158°; C4-C5-C6-O7 -84°; C4-C5-N8-N9 173°; C5-N8-N9-H30 -89°; N16-C17-O18-H36 0°; O2 on C3 axial; C6 on C5 axial; N8 on C5 equatorial; C12 on C11 equatorial; Br21 on C20 axial, 1.06
- 4: C1-O2-C3-C4 162°; C4-C5-C6-O7 122°; C4-C5-N8-N9 -180°; C5-N8-N9-H30 88°; N16-C17-O18-H36 0°; O2 on C3 axial; C6 on C5 axial; N8 on C5 equatorial; C12 on C11 equatorial; Br21 on C20 axial, 1.07
- 5: C1-O2-C3-C4 158°; C4-C5-C6-O7 -64°; C4-C5-N8-N9 -58°; C5-N8-N9-H30 33°; N16-C17-O18-H36 0°; O2 on C3 axial; C6 on C5 axial; N8 on C5 equatorial; C12 on C11 equatorial; Br21 on C20 axial, 4.15

### CO[C@H]1C[C@](C=O)(NN)C[C@@H](C#Cc2cnc(O)[nH]2)[C@@H]1Br

- 1: C1-O2-C3-C4 92°; C4-C5-C6-O7 -134°; C4-C5-N8-N9 60°; C5-N8-N9-H30 -156°; N16-C17-O18-H36 0°; O2 on C3 equatorial; C6 on C5 equatorial; N8 on C5 axial; C12 on C11 equatorial; Br21 on C20 equatorial, 0.00
- 2: C1-O2-C3-C4 91°; C4-C5-C6-O7 -134°; C4-C5-N8-N9 60°; C5-N8-N9-H30 86°; N16-C17-O18-H36 0°; O2 on C3 equatorial; C6 on C5 equatorial; N8 on C5 axial; C12 on C11 equatorial; Br21 on C20 equatorial, 0.69
- 3: C1-O2-C3-C4 91°; C4-C5-C6-O7 90°; C4-C5-N8-N9 178°; C5-N8-N9-H30 89°; N16-C17-O18-H36 1°; O2 on C3 equatorial; C6 on C5 equatorial; N8 on C5 axial; C12 on C11 equatorial; Br21 on C20 equatorial, 3.36
- 4: C1-O2-C3-C4 157°; C4-C5-C6-O7 -134°; C4-C5-N8-N9 58°; C5-N8-N9-H30 86°; N16-C17-O18-H36 0°, 3.37
- 5: C1-O2-C3-C4 80°; C4-C5-C6-O7 -131°; C4-C5-N8-N9 57°; C5-N8-N9-H30 -156°; N16-C17-O18-H36 0°, 4.05